Computed reaction enthalpies from bond strengths (isolated molecules, 298.15 K, bond dissociation enthalpies in kJ/mol, ±2 kJ/mol)

CN=C(Cl)Cc1ccc(F)cc1 + hydrogen sulfide (S) → Fc1ccc(S)cc1 + CN=C(C)Cl: ΔH 18.7 kJ/mol
  broken: C-C in CN=C(Cl)Cc1ccc(F)cc1 397.5, S-H in hydrogen sulfide (S) 380.5
  formed: C-S in Fc1ccc(S)cc1 366.6, C-H in CN=C(C)Cl 392.7

CN=C(S)CC1CO1 + methane (C) → CN=C(C)CC1CO1 + hydrogen sulfide (S): ΔH 17.1 kJ/mol
  broken: C-S in CN=C(S)CC1CO1 326.6, C-H in methane (C) 438.0
  formed: C-C in CN=C(C)CC1CO1 367.0, S-H in hydrogen sulfide (S) 380.5